Enthalpies of isomers (computed, isolated molecules, 298.15 K)

C12H14FNO (±0.011 eV):

isomer	enthalpy above the lowest of these (eV)
CC(C)[C@H]1C(=O)N[C@@H]1c1ccc(F)cc1	0.000
CC(C)[C@H]1C(=O)N[C@H]1c1ccc(F)cc1	0.039

C14H20N4O2S (±0.013 eV):

isomer	enthalpy above the lowest of these (eV)
CO[C@]1(C)C[C@H]2COCS[C@@H]2N[C@H]1/N=C/c1ccnnc1	0.000
CO[C@]1(C)C[C@H]2COCS[C@H]2N[C@@H]1/N=C/c1ccnnc1	0.227
CO[C@]1(C)C[C@H]2COCS[C@@H]2N[C@H]1/N=C\c1ccnnc1	0.288
CO[C@]1(C)C[C@H]2COCS[C@H]2N[C@@H]1/N=C\c1ccnnc1	0.314

C9H7NO2 (±0.02 eV):

isomer	enthalpy above the lowest of these (eV)
O=Cc1cccc2cc(O)[nH]c12	0.000
O=Cc1ccc(-c2ccco2)[nH]1	0.885
O=c1ccn(-c2ccco2)cc1	1.386
C=Cc1cc(C#N)c(C(C)=O)o1	1.456
c1ccc(Oc2ccno2)cc1	2.134

C9H15N3O5S (±0.03 eV):

isomer	enthalpy above the lowest of these (eV)
CNS(=O)(=O)c1c(CC(=O)OC)cn(C)c1NO	0.000
COC(=O)[C@]1([N+](=O)[O-])C[C@@H](C(N)=O)CS[C@H]1CN	0.149